Calculated proton affinities (isolated molecules, 298.15 K, from a machine-learned potential, ±0.5 kcal/mol):

O=C(O)C(NOC(F)(F)F)B(O)O

ion formed	atom	proton affinity (kcal/mol)
O=C(O)C([NH2+]OC(F)(F)F)B(O)O	N	202.4
OB(O)C(NOC(F)(F)F)C(O)=[OH+]	O	196.7
O=C(O)C(N[OH+]C(F)(F)F)B(O)O	O	170.0

O=CCC(CCl)[N+](=O)[O-]

ion formed	atom	proton affinity (kcal/mol)
O=[N+]([O-])C(CCl)CC=[OH+]	O	189.8

CCN(C)C(=O)CCN

ion formed	atom	proton affinity (kcal/mol)
CCN(C)C(=[OH+])CCN	O	234.7
CCN(C)C(=O)CC[NH3+]	N	234.7